Bonds broken and formed, computed (isolated molecules, 298.15 K, bond dissociation enthalpies in kJ/mol, ±2 kJ/mol)

CC(C)c1cccc(CCN)c1 + Cl (hydrogen chloride) → CC(C)c1cccc(CCCl)c1 + N (ammonia)
Broken: C-N in CC(C)c1cccc(CCN)c1 364, Cl-H in Cl (hydrogen chloride) 431
Formed: C-Cl in CC(C)c1cccc(CCCl)c1 358, N-H in N (ammonia) 449
ΔH = 795 - 807 = -12 kJ/mol